**Enthalpies of homolysis (calculated, isolated molecules, 298.15 K, some bonds left out, from a machine-learned potential, ±2 kJ/mol)**

NC(=O)CC(=O)Nc1cccc(Cl)c1

bond	radicals formed	enthalpy of homolysis (kJ/mol)
C-N	[NH2] (amino radical) + O=[C]CC(=O)Nc1cccc(Cl)c1	428
C-C	N[C]=O + [CH2]C(=O)Nc1cccc(Cl)c1	361
C-C	[CH2]C(N)=O + O=[C]Nc1cccc(Cl)c1	365
C-N	NC(=O)C[C]=O + [NH]c1cccc(Cl)c1	366
C-N	[NH]C(=O)CC(N)=O + Clc1c[c]ccc1	473
C-Cl	NC(=O)CC(=O)Nc1c[c]ccc1 + [Cl] (chlorine atom)	405
N-H	[NH]C(=O)CC(=O)Nc1cccc(Cl)c1 + [H] (hydrogen atom)	480
C-H	NC(=O)[CH]C(=O)Nc1cccc(Cl)c1 + [H] (hydrogen atom)	387
N-H	NC(=O)CC(=O)[N]c1cccc(Cl)c1 + [H] (hydrogen atom)	415
C-H	NC(=O)CC(=O)Nc1[c]ccc(Cl)c1 + [H] (hydrogen atom)	477
C-H	NC(=O)CC(=O)Nc1c[c]cc(Cl)c1 + [H] (hydrogen atom)	472
C-H	NC(=O)CC(=O)Nc1cc[c]c(Cl)c1 + [H] (hydrogen atom)	482
C-H	NC(=O)CC(=O)Nc1[c]c(Cl)ccc1 + [H] (hydrogen atom)	480

CC1CCN(Cc2ccccc2)CC1

bond	radicals formed	enthalpy of homolysis (kJ/mol)
C-C	[CH3] (methyl radical) + [CH]1CCN(Cc2ccccc2)CC1	375
C-N	CC1CC[N]CC1 + [CH2]c1ccccc1 (benzyl radical)	292
C-C	[CH2]N1CCC(C)CC1 + [c]1ccccc1 (phenyl radical)	399
C-H	[CH2]C1CCN(Cc2ccccc2)CC1 + [H] (hydrogen atom)	426
C-H	C[C]1CCN(Cc2ccccc2)CC1 + [H] (hydrogen atom)	408
C-H	CC1[CH]CN(Cc2ccccc2)CC1 + [H] (hydrogen atom)	421
C-H	CC1C[CH]N(Cc2ccccc2)CC1 + [H] (hydrogen atom)	386
C-H	CC1CCN([CH]c2ccccc2)CC1 + [H] (hydrogen atom)	353
C-H	CC1CCN(Cc2[c]cccc2)CC1 + [H] (hydrogen atom)	471
C-H	CC1CCN(Cc2c[c]ccc2)CC1 + [H] (hydrogen atom)	470
C-H	CC1CCN(Cc2cc[c]cc2)CC1 + [H] (hydrogen atom)	472

N#Cc1cc(C2CC2)n[nH]1

bond	radicals formed	enthalpy of homolysis (kJ/mol)
C-C	[C]#N + [c]1cc(C2CC2)n[nH]1	579
C-C	N#Cc1c[c]n[nH]1 + [CH]1CC1	502
C-H	N#Cc1[c]c(C2CC2)n[nH]1 + [H] (hydrogen atom)	509
C-H	N#Cc1cc([C]2CC2)n[nH]1 + [H] (hydrogen atom)	426
C-H	N#Cc1cc(C2[CH]C2)n[nH]1 + [H] (hydrogen atom)	456
N-H	N#CC1=CC(C2CC2)=N[N]1 + [H] (hydrogen atom)	424

C#CCC1OC1CC

bond	radicals formed	enthalpy of homolysis (kJ/mol)
C-C	[C]#C + [CH2]C1OC1CC	512
C-C	C#C[CH2] + CCC1[CH]O1	354
C-C	C#CCC1[CH]O1 + [CH2]C (ethyl radical)	403
C-C	C#CCC1OC1[CH2] + [CH3] (methyl radical)	367
C-H	[C]#CCC1OC1CC + [H] (hydrogen atom)	558
C-H	C#C[CH]C1OC1CC + [H] (hydrogen atom)	367
C-H	C#CC[C]1OC1CC + [H] (hydrogen atom)	433
C-H	C#CCC1O[C]1CC + [H] (hydrogen atom)	430
C-H	C#CCC1OC1C[CH2] + [H] (hydrogen atom)	426